Bond lengths and angles, calculated (isolated molecules, atoms numbered as in the SMILES, hydrogens last)

Nc1ccc(/C=C\C=N/F)cc1

bond     length (Å)
N1-C2    1.390
C2:C3    1.398
C3:C4    1.384
C4:C5    1.400
C5-C6    1.464
C6=C7    1.347
C7-C8    1.449
C8=N9    1.281
N9-F10   1.415
C5:C11   1.399
C11:C12  1.386
C12:C2   1.397
N1-H13   1.006
N1-H14   1.006
C3-H15   1.082
C4-H16   1.082
C6-H17   1.084
C7-H18   1.079
C8-H19   1.083
C11-H20  1.081
C12-H21  1.082

angle       value (degrees)
N1-C2-C3    120.6
N1-C2-C12   120.7
C3-C2-C12   118.6
C2-C3-C4    120.4
C3-C4-C5    121.5
C4-C5-C6    119.3
C4-C5-C11   117.6
C6-C5-C11   123.1
C5-C6-C7    127.7
C6-C7-C8    123.8
C7-C8-N9    128.0
C8-N9-F10   109.4
C5-C11-C12  121.2
C11-C12-C2  120.6

Nc1ccc(/C=C\C=N\F)cc1

bond     length (Å)
N1-C2    1.391
C2:C3    1.397
C3:C4    1.386
C4:C5    1.399
C5-C6    1.465
C6=C7    1.346
C7-C8    1.450
C8=N9    1.280
N9-F10   1.411
C5:C11   1.399
C11:C12  1.384
C12:C2   1.398
N1-H13   1.006
N1-H14   1.006
C3-H15   1.082
C4-H16   1.081
C6-H17   1.084
C7-H18   1.081
C8-H19   1.083
C11-H20  1.082
C12-H21  1.082

angle       value (degrees)
N1-C2-C3    120.6
N1-C2-C12   120.7
C3-C2-C12   118.6
C2-C3-C4    120.6
C3-C4-C5    121.3
C4-C5-C6    122.9
C4-C5-C11   117.6
C6-C5-C11   119.5
C5-C6-C7    127.5
C6-C7-C8    124.5
C7-C8-N9    118.0
C8-N9-F10   108.2
C5-C11-C12  121.5
C11-C12-C2  120.4

F[C@@H]1CCN[C@@H]2CCN[C@@H]2N1

bond     length (Å)
F1-C2    1.393
C2-C3    1.514
C3-C4    1.524
C4-N5    1.461
N5-C6    1.456
C6-C7    1.534
C7-C8    1.524
C8-N9    1.455
N9-C10   1.450
C10-N11  1.443
N11-C2   1.426
C10-C6   1.564
C2-H12   1.094
C3-H13   1.091
C3-H14   1.092
C4-H15   1.100
C4-H16   1.089
N5-H17   1.010
C6-H18   1.099
C7-H19   1.088
C7-H20   1.090
C8-H21   1.088
C8-H22   1.099
N9-H23   1.010
C10-H24  1.099
N11-H25  1.013

angle       value (degrees)
F1-C2-C3    107.4
F1-C2-N11   109.0
C3-C2-N11   114.4
C2-C3-C4    112.4
C3-C4-N5    112.7
C4-N5-C6    114.3
N5-C6-C7    111.3
N5-C6-C10   111.9
C7-C6-C10   104.4
C6-C7-C8    103.9
C7-C8-N9    101.3
C8-N9-C10   106.3
N9-C10-N11  109.1
N9-C10-C6   103.4